## Dissociation curves, calculated (isolated molecules, molecules kept rigid in the shapes that they have in contact, zero with the same shapes far apart, ±0.1 kcal/mol)

### N#C/C=C/P and Clc1ccccc1, P···Cl

| distance (Å) | interaction energy (kcal/mol) |
| --- | --- |
| 3.97 | -3.9 |
| 4.17 | -5.6 |
| 4.37 | -6.0 |
| 4.57 | -5.8 |
| 4.77 | -5.2 |
| 5.07 | -4.2 |
| 5.37 | -3.3 |
| 5.87 | -2.2 |
| 6.37 | -1.4 |
| 7.37 | -0.6 |
| 8.37 | -0.3 |
| 10.37 | -0.1 |

### CO/C=C(/C)O and c1cc[nH]c1, O···H

| distance (Å) | interaction energy (kcal/mol) |
| --- | --- |
| 1.75 | -3.3 |
| 1.95 | -6.4 |
| 2.15 | -7.1 |
| 2.35 | -6.7 |
| 2.55 | -6.0 |
| 2.85 | -4.7 |
| 3.15 | -3.6 |
| 3.65 | -2.3 |
| 4.15 | -1.5 |
| 5.15 | -0.6 |
| 6.15 | -0.3 |
| 8.15 | -0.1 |

### N=C(N)CCF and CC(C)=O, C···O

| distance (Å) | interaction energy (kcal/mol) |
| --- | --- |
| 2.69 | -4.2 |
| 2.89 | -6.9 |
| 3.09 | -7.5 |
| 3.29 | -7.2 |
| 3.49 | -6.4 |
| 3.79 | -5.0 |
| 4.09 | -3.9 |
| 4.59 | -2.4 |
| 5.09 | -1.5 |
| 6.09 | -0.6 |
| 7.09 | -0.3 |
| 9.09 | -0.1 |

### [C-]#N and NO, N···H

| distance (Å) | interaction energy (kcal/mol) |
| --- | --- |
| 1.37 | -14.9 |
| 1.57 | -22.3 |
| 1.77 | -23.9 |
| 1.97 | -23.0 |
| 2.17 | -21.1 |
| 2.47 | -17.9 |
| 2.77 | -15.0 |
| 3.27 | -11.4 |
| 3.77 | -8.9 |
| 4.77 | -5.9 |
| 5.77 | -4.2 |
| 7.77 | -2.5 |

### CC(=O)[C@@H]1C=N1 and F, O···H

| distance (Å) | interaction energy (kcal/mol) |
| --- | --- |
| 1.27 | -1.7 |
| 1.47 | -9.4 |
| 1.67 | -10.9 |
| 1.87 | -10.1 |
| 2.07 | -8.6 |
| 2.37 | -6.4 |
| 2.67 | -4.6 |
| 3.17 | -2.7 |
| 3.67 | -1.6 |
| 4.67 | -0.7 |
| 5.67 | -0.3 |
| 7.67 | -0.1 |

### O=C(O)CO and NC=O, H···O

| distance (Å) | interaction energy (kcal/mol) |
| --- | --- |
| 1.24 | -3.9 |
| 1.44 | -16.1 |
| 1.64 | -18.5 |
| 1.84 | -17.3 |
| 2.04 | -14.8 |
| 2.34 | -11.1 |
| 2.64 | -8.1 |
| 3.14 | -4.8 |
| 3.64 | -3.0 |
| 4.64 | -1.4 |
| 5.64 | -0.7 |
| 7.64 | -0.3 |